## Calculated geometry (isolated molecules, Å, at the energy minimum)

### c1cc2cc(CNc3ccsc3)ccc2nn1, C13H11N3S

28
C13H11N3S
H 2.64 0.50 0.38
C 0.76 -1.34 -2.64
C 0.63 2.31 0.86
H -3.06 -1.34 -0.08
H 2.61 -0.77 -1.77
N -2.65 -2.14 -3.34
S -0.03 3.84 1.27
C 1.56 -0.93 -1.61
C -0.62 -1.54 -2.42
H -4.30 -2.09 -2.12
H 0.81 2.06 -0.17
H 0.48 1.75 4.15
C -0.32 -0.88 -0.09
H 1.16 -1.53 -3.63
N 1.29 0.21 1.97
H 1.78 -0.02 2.82
H -0.74 -0.69 0.89
H -0.41 4.16 3.66
C 0.81 1.53 1.97
C 1.96 -0.26 0.79
C 1.02 -0.70 -0.31
C -2.55 -1.50 -1.02
N -1.37 -1.95 -3.49
C -0.05 3.45 2.94
C -3.23 -1.92 -2.13
C -1.17 -1.30 -1.14
C 0.42 2.19 3.17
H 2.58 -1.12 1.07

Rotational constants (GHz): 0.861, 0.226, 0.205

### F[C@H]1CC[C@@H](C2CCC2)C1, C9H15F

25
C9H15F
H 0.82 -1.26 -1.34
H 0.47 2.27 1.72
C -0.23 -1.37 -1.07
H -0.38 -2.40 -0.74
H -2.10 -1.47 -2.19
C 0.52 1.19 1.88
H -2.05 0.91 -2.79
H -2.54 0.54 -0.44
C -1.27 0.49 -2.15
C 1.84 0.59 2.41
H -1.15 -0.83 0.83
F -0.07 1.09 -2.53
C -1.11 -1.01 -2.28
H -0.68 -1.30 -3.23
C 1.60 -0.62 1.47
C -1.48 0.71 -0.67
C -0.59 -0.34 0.03
H 1.04 -1.40 1.98
H 2.46 -1.06 0.97
H -0.33 0.88 2.49
H 2.69 1.18 2.08
C 0.65 0.28 0.64
H -1.24 1.73 -0.38
H 1.92 0.40 3.47
H 1.22 0.79 -0.14

Rotational constants (GHz): 2.697, 0.800, 0.743

### COC(=O)[C@H]1[C@H]2CSCC[C@@H]2[C@H](C)S[C@H]1OC, C12H20O3S2

37
C12H20O3S2
H -2.24 2.25 -0.42
H -1.15 -1.63 -0.72
H 1.68 -3.05 2.28
H -0.19 1.21 -1.19
C -3.32 0.40 -0.61
C 1.93 -0.83 -1.12
C -0.46 1.55 1.72
H 2.25 -0.99 1.49
S -2.49 -0.18 -2.11
C -0.27 0.34 -0.54
S 0.84 0.56 2.56
C 0.07 2.89 1.23
H 3.70 -1.04 -3.04
H -0.75 3.51 0.87
H -3.03 1.70 1.06
H -0.04 -3.51 2.24
H 2.60 -0.24 -4.20
H -0.34 -1.08 -2.19
C -2.46 1.37 0.19
H -4.24 0.88 -0.95
H -1.44 -0.24 1.15
C -1.17 0.70 0.66
H 0.57 3.42 2.04
H 0.49 -2.19 3.30
C 0.65 -2.68 2.34
H -1.18 1.74 2.52
C 2.66 -0.88 -3.33
H -3.60 -0.46 0.00
C 1.23 -0.68 1.27
H 0.79 2.77 0.42
C 1.17 -0.02 -0.09
O 1.96 -0.19 -2.30
O 0.38 -1.79 1.27
H 1.72 0.92 -0.01
H 2.20 -1.84 -3.53
C -0.96 -0.76 -1.35
O 2.48 -1.88 -0.92

Rotational constants (GHz): 0.404, 0.381, 0.268

### CC(=O)[C@H]1C[C@H](Br)CC[C@@H]1[N+](=O)[O-], C8H12BrNO3

25
C8H12BrNO3
H -2.83 1.52 1.16
C -1.84 1.07 1.15
H 1.12 -2.86 -1.19
H 0.94 1.25 0.99
H 2.89 -2.64 -0.98
H -0.65 -2.13 0.63
H -2.49 -0.89 1.75
C -0.55 -1.06 0.83
O 1.48 2.97 -0.78
H 1.98 -1.69 -2.20
H -0.06 -0.96 1.80
C 1.69 -1.04 -0.21
Br -2.99 -0.83 -0.65
C -0.97 1.75 0.10
O 2.51 -0.69 0.61
H -1.44 1.67 -0.88
H -0.14 -0.55 -1.22
O 1.61 1.16 -1.96
C 0.40 1.09 0.06
C -1.93 -0.43 0.95
H -1.40 1.24 2.14
C 0.32 -0.39 -0.24
H -0.85 2.81 0.32
C 1.95 -2.14 -1.20
N 1.24 1.79 -0.98

Rotational constants (GHz): 0.873, 0.398, 0.336

### CC(=O)[C@H]1C[C@@H](Br)CC[C@H]1[N+](=O)[O-], C8H12BrNO3

25
C8H12BrNO3
C -0.62 0.46 0.35
O -1.01 2.79 0.32
C 0.81 0.71 0.81
H -2.48 2.63 -1.70
H 0.84 1.58 1.47
O 1.15 1.33 -1.45
H 1.90 -1.60 -0.35
H 0.90 -0.68 2.40
C -2.12 1.64 -1.43
Br -0.28 -3.58 -0.91
H 1.74 -2.61 1.07
H -1.80 -1.01 -0.72
O 2.87 1.28 -0.13
N 1.68 1.14 -0.36
C -1.23 1.74 -0.23
H 2.47 -0.30 1.71
C -0.75 -0.81 -0.51
H -1.18 0.29 1.28
H -2.97 0.98 -1.22
C 1.32 -1.74 0.57
H -0.25 -0.67 -1.47
C -0.13 -1.99 0.21
H -0.70 -2.24 1.11
H -1.57 1.20 -2.27
C 1.43 -0.51 1.46

Rotational constants (GHz): 0.938, 0.357, 0.299